Tautomeric equilibria (computed, isolated molecules, 298.15 K, machine-learned potential, ±2 kJ/mol):

tautomer A                tautomer B                  ΔH (A to B) (kJ/mol)  ΔG (A to B) (kJ/mol)  B at equilibrium (%)
Nc1cc(-c2ccccc2)ccn1      N=c1cc(-c2ccccc2)cc[nH]1    57                    57                    <1
C=CCC(=O)C=CCc1ccccc1     C=CC=C(O)C=CCc1ccccc1       17                    19                    <1
C=CCC(=O)C=CCc1ccccc1     C=CCC(=O)CC=Cc1ccccc1       -1                    -2                    71
C=CCC(=O)C=CCc1ccccc1     C=CCC(O)=CC=Cc1ccccc1       14                    16                    <1
C=CCC(=O)C=CCc1ccccc1     CC=CC(=O)C=CCc1ccccc1       -18                   -18                   >99
CCc1cc(Br)cc(NC(C)=O)c1   C=C(O)Nc1cc(Br)cc(CC)c1     101                   103                   <1
CCc1cc(Br)cc(NC(C)=O)c1   CCc1cc(Br)cc(N=C(C)O)c1     41                    43                    <1
Nc1cc(C(F)(F)F)no1        N=c1cc(C(F)(F)F)[nH]o1      82                    83                    <1
Nc1cc(C(F)(F)F)no1        N=C1CC(C(F)(F)F)=NO1        52                    52                    <1
COC(=O)C(=O)CC=O          COC(=O)C(=O)C=CO            -19                   -14                   >99
COC(=O)C(=O)CC=O          COC(=O)C(O)=CC=O            -20                   -14                   >99
COC(=O)CNC(=O)OCS         COC(O)=CNC(=O)OCS           104                   104                   <1
COC(=O)CNC(=O)OCS         COC(O)=CN=C(O)OCS           174                   176                   <1
COC(=O)CNC(=O)OCS         COC(=O)CN=C(O)OCS           79                    84                    <1
CCC=NCC(=O)O              CCC=NC=C(O)O                65                    66                    <1
CC(=O)OC1CC(C(=O)O)OC1=O  C=C(O)OC1CC(=C(O)O)OC1=O    203                   205                   <1
CC(=O)OC1CC(C(=O)O)OC1=O  CC(=O)OC1CC(=C(O)O)OC1=O    99                    95                    <1
CC(=O)OC1CC(C(=O)O)OC1=O  CC(=O)OC1=C(O)OC(C(=O)O)C1  102                   104                   <1
CC(=O)OC1CC(C(=O)O)OC1=O  C=C(O)OC1=C(O)OC(C(=O)O)C1  218                   222                   <1